# Computed effects of one substituent (gas phase, 298.15 K, ±0.02 eV)

## Deprotonation enthalpy

substituent	molecule	product	deprotonation enthalpy (eV)
fluoro	CC(=O)OCC(=O)CC(O)F	CC(=O)OCC(=O)CC([O-])F	14.916
hydroxymethyl	CC(=O)OCC(=O)CC(O)CO	CC(=O)OCC(=O)CC([O-])CO	15.273
silyl	CC(=O)OCC(=O)CC(O)[SiH3]	CC(=O)OCC(=O)CC([O-])[SiH3]	15.320
cyclobutyl	CC(=O)OCC(=O)CC(O)C1CCC1	CC(=O)OCC(=O)CC([O-])C1CCC1	15.470
propargyl	C#CCC(O)CC(=O)COC(C)=O	C#CCC([O-])CC(=O)COC(C)=O	15.594
H	CC(=O)OCC(=O)CCO	CC(=O)OCC(=O)CC[O-]	15.700

substituent	molecule	product	deprotonation enthalpy (eV)
nitro	C=CCOC(=O)NC[N+](=O)[O-]	C=CCOC(=O)N[CH-][N+](=O)[O-]	15.019
formyl	C=CCOC(=O)NCC=O	C=CCOC(=O)N[CH-]C=O	15.223
acetyl	C=CCOC(=O)NCC(C)=O	C=CCOC(=O)N[CH-]C(C)=O	15.342
carboxy	C=CCOC(=O)NCC(=O)O	C=CCOC(=O)N[CH-]C(=O)O	15.500
methylsulfonyl	C=CCOC(=O)NCS(C)(=O)=O	C=CCOC(=O)N[CH-]S(C)(=O)=O	15.636
methoxycarbonyl	C=CCOC(=O)NCC(=O)OC	C=CCOC(=O)N[CH-]C(=O)OC	15.653
cyano	C=CCOC(=O)NCC#N	C=CCOC(=O)N[CH-]C#N	15.665
carbamoyl	C=CCOC(=O)NCC(N)=O	C=CCOC(=O)N[CH-]C(N)=O	15.781

## Exchange of bromine for chlorine with Cl

substituent	molecule	product	reaction enthalpy (eV)
ethyl	CCC(Br)CCO	CCC(Cl)CCO + Br	0.075
tert-butyl	CC(C)(C)C(Br)CCO	CC(C)(C)C(Cl)CCO + Br	0.076
methyl	CC(Br)CCO	CC(Cl)CCO + Br	0.080
acetamido	CC(=O)NC(Br)CCO	CC(=O)NC(Cl)CCO + Br	0.089
H	OCCCBr	OCCCCl + Br	0.095
4-methoxyphenyl	COc1ccc(C(Br)CCO)cc1	COc1ccc(C(Cl)CCO)cc1 + Br	0.099
fluoromethyl	OCCC(Br)CF	OCCC(Cl)CF + Br	0.107